## Bonds broken and formed (calculated, gas phase, 298.15 K, bond dissociation enthalpies in kcal/mol, ±0.5 kcal/mol)

CC#CC(O)(C#N)CS + hydrogen peroxide, OO -> N#CC(O)(O)CS + CC#CO
Broken: C-C in CC#CC(O)(C#N)CS 107.7, O-O in hydrogen peroxide, OO 50.1
Formed: C-O in N#CC(O)(O)CS 89.3, C-O in CC#CO 120.5
ΔH = 157.8 - 209.8 = -52.0 kcal/mol